# Geometry, calculated (gas phase, Å, at the energy minimum)

20
C4H9O6P
O -0.6658 1.1527 1.8505
H 0.5552 -2.4241 0.1997
H -1.7237 0.5735 -0.4004
O 1.6053 2.0189 2.6640
C 0.0569 -1.4597 0.1721
H -1.2223 -2.0778 -2.6994
O 1.5510 0.3830 0.8281
O -0.5846 -2.1645 -1.9883
H 1.8547 -0.6839 -0.8338
H -1.4952 0.2920 -2.1558
H 0.6083 2.4782 -0.3934
H -1.9905 -1.8132 -0.4956
O 0.2351 0.5292 -1.0900
C 0.9939 -0.3401 -0.2688
O 0.8379 2.7679 0.4997
P 0.6894 1.5475 1.4792
H -0.3457 -1.2148 1.1520
C -1.0432 -1.4208 -0.8694
H 1.2077 1.7894 3.5075
C -1.1243 0.0666 -1.1580

Structure: O=P(O)(O)O[C@H]1C[C@H](O)CO1